Computed conformers of C=CO[C@H](Cl)/C=C/[N+](=O)[O-] (isolated molecules, atoms numbered as in the SMILES, hydrogens last, from a machine-learned potential, ±0.004 eV)

| conformer | shape | relative energy (eV) |
| --- | --- | --- |
| 1 | C1-C2-O3-C4 7°; C2-O3-C4-Cl5 -77°; O3-C4-C6-C7 0°; C6-C7-N8-O9 2° | 0.000 |
| 2 | C1-C2-O3-C4 7°; C2-O3-C4-Cl5 -78°; O3-C4-C6-C7 -129°; C6-C7-N8-O9 1° | 0.032 |
| 3 | C1-C2-O3-C4 -166°; C2-O3-C4-Cl5 -71°; O3-C4-C6-C7 2°; C6-C7-N8-O9 -179° | 0.039 |
| 4 | C1-C2-O3-C4 6°; C2-O3-C4-Cl5 -77°; O3-C4-C6-C7 132°; C6-C7-N8-O9 179° | 0.057 |
| 5 | C1-C2-O3-C4 172°; C2-O3-C4-Cl5 -71°; O3-C4-C6-C7 -131°; C6-C7-N8-O9 -1° | 0.072 |